Bonds broken and formed (calculated, isolated molecules, 298.15 K, bond dissociation enthalpies in kcal/mol, ±0.5 kcal/mol)

C#CC(N)C(=O)OCO + C (methane) → C#CC (propyne) + NCC(=O)OCO: ΔH -0.8 kcal/mol
  broken: C-C in C#CC(N)C(=O)OCO 100.7, C-H in C (methane) 104.7
  formed: C-C in C#CC (propyne) 126.2, C-H in NCC(=O)OCO 80.0

COC(CN)OC + ClCl (chlorine) → NCl + COC(CCl)OC: ΔH -0.9 kcal/mol
  broken: N-C in COC(CN)OC 86.9, Cl-Cl in ClCl (chlorine) 57.8
  formed: N-Cl in NCl 61.3, C-Cl in COC(CCl)OC 84.3

CC(=O)C(C)Cl + Br (hydrogen bromide) → CBr (bromomethane) + CC(=O)CCl: ΔH 8.3 kcal/mol
  broken: C-C in CC(=O)C(C)Cl 80.6, Br-H in Br (hydrogen bromide) 87.2
  formed: C-Br in CBr (bromomethane) 70.2, C-H in CC(=O)CCl 89.3